## Conformers (calculated, isolated molecules, atoms numbered as in the SMILES, hydrogens last, machine-learned potential, ±0.4 kJ/mol)

### C=C(/C=C/C=O)S(C)(=O)=O

conformer: shape | energy above the lowest (kJ/mol)
- 1: C1-C2-C3-C4 173°; C3-C4-C5-O6 -177°; C1-C2-S7-C8 112° | 0.0
- 2: C1-C2-C3-C4 36°; C3-C4-C5-O6 179°; C1-C2-S7-C8 -112° | 2.5
- 3: C1-C2-C3-C4 -169°; C3-C4-C5-O6 5°; C1-C2-S7-C8 -111° | 4.4

### CC(=O)C[P@](C)c1cc(OC(F)(F)F)ccc1C#N

- 1: C1-C2-C4-P5 103°; C2-C4-P5-C6 56°; C4-P5-C7-C8 108°; C8-C9-O10-C11 4°; C9-O10-C11-F12 -63° | 0.0
- 2: C1-C2-C4-P5 102°; C2-C4-P5-C6 56°; C4-P5-C7-C8 107°; C8-C9-O10-C11 -177°; C9-O10-C11-F12 178° | 0.1
- 3: C1-C2-C4-P5 -91°; C2-C4-P5-C6 -82°; C4-P5-C7-C8 111°; C8-C9-O10-C11 -176°; C9-O10-C11-F12 -62° | 2.7
- 4: C1-C2-C4-P5 -91°; C2-C4-P5-C6 -83°; C4-P5-C7-C8 111°; C8-C9-O10-C11 -90°; C9-O10-C11-F12 61° | 3.1
- 5: C1-C2-C4-P5 -107°; C2-C4-P5-C6 49°; C4-P5-C7-C8 112°; C8-C9-O10-C11 4°; C9-O10-C11-F12 178° | 6.8

### CC(C)COC(=S)Cc1ccc(N)cc1

- 1: C1-C2-C4-O5 -57°; C2-C4-O5-C6 -82°; C4-O5-C6-S7 -7°; O5-C6-C8-C9 -70°; C6-C8-C9-C10 100° | 0.0
- 2: C1-C2-C4-O5 178°; C2-C4-O5-C6 -83°; C4-O5-C6-S7 -6°; O5-C6-C8-C9 -74°; C6-C8-C9-C10 -77° | 0.1
- 3: C1-C2-C4-O5 179°; C2-C4-O5-C6 -84°; C4-O5-C6-S7 -5°; O5-C6-C8-C9 -76°; C6-C8-C9-C10 -85° | 0.3
- 4: C1-C2-C4-O5 62°; C2-C4-O5-C6 -174°; C4-O5-C6-S7 -3°; O5-C6-C8-C9 -75°; C6-C8-C9-C10 -83° | 0.8
- 5: C1-C2-C4-O5 -176°; C2-C4-O5-C6 -175°; C4-O5-C6-S7 -3°; O5-C6-C8-C9 -72°; C6-C8-C9-C10 98° | 0.8